## Bonds broken and formed, computed (isolated molecules, 298.15 K, bond dissociation enthalpies in kJ/mol, machine-learned potential, ±2 kJ/mol)

ClCC=Cc1ccncc1 + bromine, BrBr -> hydrogen bromide, Br + ClC(Br)C=Cc1ccncc1: ΔH -35.3 kJ/mol
  broken: H-C in ClCC=Cc1ccncc1 334.6, Br-Br in bromine, BrBr 192.5
  formed: H-Br in hydrogen bromide, Br 364.7, C-Br in ClC(Br)C=Cc1ccncc1 197.7

NCC=CCCl + hydrogen chloride, Cl -> chlorine, ClCl + CC=CCN: ΔH 115.9 kJ/mol
  broken: Cl-C in NCC=CCCl 292.1, Cl-H in hydrogen chloride, Cl 431.1
  formed: Cl-Cl in chlorine, ClCl 242.0, C-H in CC=CCN 365.3

O=[N+]([O-])c1ccc(C=CCCl)cc1 + water, O -> O=[N+]([O-])c1ccc(C=C(O)CCl)cc1 + hydrogen, [H][H]: ΔH 56.1 kJ/mol
  broken: C-H in O=[N+]([O-])c1ccc(C=CCCl)cc1 452.4, O-H in water, O 496.4
  formed: C-O in O=[N+]([O-])c1ccc(C=C(O)CCl)cc1 457.3, H-H in hydrogen, [H][H] 435.4